# Conformers (calculated, gas phase, atoms numbered as in the SMILES, hydrogens last, from a machine-learned potential, ±0.1 kcal/mol)

## CC(=O)[C@@H]1C[C@@H]2C[C@H](C(N)=O)C[C@H]2[C@H]([N+](=O)[O-])C1

{"conformer": "1", "shape": "C1-C2-C4-C5 -55°; C7-C8-C9-N10 149°; C8-C9-N10-H29 171°; C13-C14-N15-O16 115°; C2 on C4 equatorial; C7 on C6 equatorial; C12 on C13 equatorial; N15 on C14 equatorial", "energy_above_the_lowest_kcal_per_mol": 0.00}
{"conformer": "2", "shape": "C1-C2-C4-C5 180°; C7-C8-C9-N10 143°; C8-C9-N10-H29 1°; C13-C14-N15-O16 103°; C2 on C4 equatorial; C7 on C6 equatorial; C12 on C13 equatorial; N15 on C14 equatorial", "energy_above_the_lowest_kcal_per_mol": 0.24}
{"conformer": "3", "shape": "C1-C2-C4-C5 44°; C7-C8-C9-N10 146°; C8-C9-N10-H29 2°; C13-C14-N15-O16 104°; C2 on C4 equatorial; C7 on C6 equatorial; C12 on C13 equatorial; N15 on C14 equatorial", "energy_above_the_lowest_kcal_per_mol": 0.52}

## CC(=O)[C@@H]1C[C@@H]2C[C@H](N(N)C(F)(F)F)C[C@H]2N1

{"conformer": "1", "shape": "C1-C2-C4-C5 -70°; C7-C8-N9-N10 -60°; C8-N9-N10-H28 36°; C8-N9-C11-F12 -71°", "energy_above_the_lowest_kcal_per_mol": 0.00}
{"conformer": "2", "shape": "C1-C2-C4-C5 -66°; C7-C8-N9-N10 -60°; C8-N9-N10-H28 34°; C8-N9-C11-F12 -71°; hydrogen bond N17-H···O3 2.22 Å", "energy_above_the_lowest_kcal_per_mol": 0.00}
{"conformer": "3", "shape": "C1-C2-C4-C5 -65°; C7-C8-N9-N10 -179°; C8-N9-N10-H28 159°; C8-N9-C11-F12 -64°; hydrogen bond N17-H···O3 2.21 Å", "energy_above_the_lowest_kcal_per_mol": 0.89}
{"conformer": "4", "shape": "C1-C2-C4-C5 -64°; C7-C8-N9-N10 38°; C8-N9-N10-H28 -157°; C8-N9-C11-F12 173°; hydrogen bond N17-H···O3 2.21 Å", "energy_above_the_lowest_kcal_per_mol": 1.22}
{"conformer": "5", "shape": "C1-C2-C4-C5 -65°; C7-C8-N9-N10 83°; C8-N9-N10-H28 149°; C8-N9-C11-F12 -162°; hydrogen bond N17-H···O3 2.21 Å", "energy_above_the_lowest_kcal_per_mol": 1.29}

## CC(=O)[C@@H]1C[C@@H]2C[C@](O)(NC(=O)c3cc(C(N)=O)sn3)C[C@@H]2C1

{"conformer": "1", "shape": "C1-C2-C4-C5 -92°; C7-C8-O9-H33 -69°; C7-C8-N10-C11 74°; C8-N10-C11-O12 -2°; N10-C11-C13-C14 -179°; hydrogen bond O9-H···O12 2.05 Å", "energy_above_the_lowest_kcal_per_mol": 0.00}
{"conformer": "2", "shape": "C1-C2-C4-C5 -89°; C7-C8-O9-H33 -180°; C7-C8-N10-C11 170°; C8-N10-C11-O12 2°; N10-C11-C13-C14 -180°; hydrogen bond O9-H···O12 2.06 Å", "energy_above_the_lowest_kcal_per_mol": 0.06}
{"conformer": "3", "shape": "C1-C2-C4-C5 -154°; C7-C8-O9-H33 -67°; C7-C8-N10-C11 74°; C8-N10-C11-O12 -2°; N10-C11-C13-C14 180°; hydrogen bond O9-H···O12 2.08 Å", "energy_above_the_lowest_kcal_per_mol": 0.08}
{"conformer": "4", "shape": "C1-C2-C4-C5 -149°; C7-C8-O9-H33 -68°; C7-C8-N10-C11 74°; C8-N10-C11-O12 -1°; N10-C11-C13-C14 -178°; hydrogen bond O9-H···O12 2.06 Å", "energy_above_the_lowest_kcal_per_mol": 1.58}
{"conformer": "5", "shape": "C1-C2-C4-C5 -174°; C7-C8-O9-H33 -68°; C7-C8-N10-C11 73°; C8-N10-C11-O12 -1°; N10-C11-C13-C14 178°; hydrogen bond O9-H···O12 2.07 Å", "energy_above_the_lowest_kcal_per_mol": 1.78}

## CC(=O)[C@H]1C[C@@H]2C[C@@](O)(NC(=O)c3cc(C(N)=O)sn3)C[C@H]2C1

{"conformer": "1", "shape": "C1-C2-C4-C5 167°; C7-C8-O9-H33 178°; C7-C8-N10-C11 -173°; C8-N10-C11-O12 -1°; N10-C11-C13-C14 179°; hydrogen bond O9-H···O12 2.08 Å", "energy_above_the_lowest_kcal_per_mol": 0.00}
{"conformer": "2", "shape": "C1-C2-C4-C5 167°; C7-C8-O9-H33 178°; C7-C8-N10-C11 -173°; C8-N10-C11-O12 -1°; N10-C11-C13-C14 179°; hydrogen bond O9-H···O12 2.09 Å", "energy_above_the_lowest_kcal_per_mol": 0.00}
{"conformer": "3", "shape": "C1-C2-C4-C5 169°; C7-C8-O9-H33 63°; C7-C8-N10-C11 -71°; C8-N10-C11-O12 3°; N10-C11-C13-C14 -178°; hydrogen bond O9-H···O12 2.10 Å", "energy_above_the_lowest_kcal_per_mol": 0.01}
{"conformer": "4", "shape": "C1-C2-C4-C5 86°; C7-C8-O9-H33 177°; C7-C8-N10-C11 -171°; C8-N10-C11-O12 0°; N10-C11-C13-C14 -179°; hydrogen bond O9-H···O12 2.06 Å", "energy_above_the_lowest_kcal_per_mol": 0.21}

## CC(=O)[C@@H]1C[C@@H]2CC[C@H](F)[C@@H]21

{"conformer": "1", "shape": "C1-C2-C4-C5 -170°", "energy_above_the_lowest_kcal_per_mol": 0.00}
{"conformer": "2", "shape": "C1-C2-C4-C5 -27°", "energy_above_the_lowest_kcal_per_mol": 1.54}
{"conformer": "3", "shape": "C1-C2-C4-C5 157°", "energy_above_the_lowest_kcal_per_mol": 1.93}
{"conformer": "4", "shape": "C1-C2-C4-C5 10°", "energy_above_the_lowest_kcal_per_mol": 3.90}

## CC(=O)[C@@H]1C[C@@H]2CC[C@H](F)[C@H]21

{"conformer": "1", "shape": "C1-C2-C4-C5 175°", "energy_above_the_lowest_kcal_per_mol": 0.00}
{"conformer": "2", "shape": "C1-C2-C4-C5 -89°", "energy_above_the_lowest_kcal_per_mol": 1.08}